## Geometry and vibrations, calculated (gas phase, Å, at the energy minimum)

### CS(=O)(=O)[C@@](O)(C#N)CCC(=O)O, C6H9NO5S

22
C6H9NO5S
C -0.043 0.165 1.853
H 2.713 1.272 -0.621
C 1.011 2.043 -1.588
O -0.936 -2.314 -0.975
H 0.954 -0.586 -1.294
H 1.220 3.592 -2.605
O 0.270 -2.735 1.159
O -1.264 0.522 -0.093
N 0.107 0.481 2.955
C 1.106 -0.138 -0.312
C 1.638 1.284 -0.451
S -0.705 -2.005 0.405
H -1.025 0.767 -1.004
O 1.695 3.150 -1.889
H 1.484 1.867 0.461
H 1.828 -0.749 0.225
C -0.222 -0.226 0.444
O 0.010 1.718 -2.183
H -2.602 -3.037 1.199
H -2.923 -1.332 0.757
H -2.073 -1.726 2.295
C -2.244 -2.012 1.261

Harmonic vibrations (cm^-1): 31, 46, 62, 117, 132, 150, 182, 190, 231, 244, 262, 285, 322, 364, 412, 441, 477, 502, 536, 546, 560, 612, 635, 665, 699, 766, 827, 918, 948, 965, 978, 983, 1074, 1104, 1173, 1187, 1207, 1242, 1293, 1331, 1350, 1383, 1394, 1446, 1455, 1465, 1467, 1470, 1490, 1790, 2288, 3057, 3066, 3071, 3113, 3128, 3172, 3189, 3600, 3765
Zero-point energy: 423.8 kJ/mol
Entropy at 298.15 K (vibrations below 60 cm^-1 counted as 60): 489.4 J/(mol K)
Rotational constants (GHz): 1.293, 0.458, 0.410

### CS(=O)(=O)[C@@](O)(C#N)CF, C4H6FNO3S

16
C4H6FNO3S
O 1.320 0.280 1.675
H -0.193 -2.059 2.075
H -0.969 -2.096 0.462
H 0.424 2.256 0.433
S 0.831 -0.587 0.649
C -0.572 -1.461 1.248
H -0.585 2.445 -1.040
O 1.715 -1.503 -0.016
C 0.230 0.487 -0.739
N -1.569 -0.874 -2.091
C -0.325 1.797 -0.206
F -1.458 1.534 0.533
O 1.354 0.795 -1.494
H 1.883 -0.012 -1.581
C -0.781 -0.262 -1.506
H -1.305 -0.740 1.598

Harmonic vibrations (cm^-1): 65, 100, 122, 156, 188, 227, 244, 255, 299, 325, 401, 412, 439, 467, 506, 549, 631, 650, 789, 845, 983, 986, 1076, 1103, 1146, 1176, 1189, 1277, 1357, 1369, 1410, 1420, 1456, 1464, 1508, 2284, 3066, 3091, 3164, 3171, 3192, 3711
Zero-point energy: 288.7 kJ/mol
Entropy at 298.15 K (vibrations below 60 cm^-1 counted as 60): 422.9 J/(mol K)
Rotational constants (GHz): 1.449, 1.133, 1.031

### CS(=O)(=O)[C@@](O)(C#N)CN, C4H8N2O3S

18
C4H8N2O3S
H 1.679 -2.772 0.685
H 0.188 2.063 -1.694
H -1.487 1.888 -2.308
H -1.210 2.531 -0.661
N -0.640 1.798 2.418
O -0.415 -0.690 -1.817
H 1.947 -0.220 -0.138
N 1.266 -1.988 0.206
C 0.331 -1.278 1.062
O 1.494 0.616 0.099
H -0.678 -1.692 1.098
O -2.251 -0.031 -0.281
H 0.729 -1.250 2.074
C -0.845 1.856 -1.430
H 0.819 -2.308 -0.642
S -0.950 0.205 -0.829
C 0.261 0.185 0.558
C -0.236 1.086 1.602

Harmonic vibrations (cm^-1): 60, 122, 148, 161, 182, 190, 241, 279, 317, 329, 347, 378, 441, 488, 503, 544, 567, 667, 715, 777, 857, 919, 973, 978, 992, 1058, 1106, 1165, 1201, 1239, 1340, 1350, 1374, 1414, 1454, 1458, 1466, 1508, 1651, 2294, 3056, 3066, 3122, 3172, 3187, 3499, 3533, 3632
Zero-point energy: 356.0 kJ/mol
Entropy at 298.15 K (vibrations below 60 cm^-1 counted as 60): 424.3 J/(mol K)
Rotational constants (GHz): 1.357, 1.300, 0.923

### CS(=O)(=O)C[C@@](O)(C#N)c1ccc(Cl)cc1, C10H10ClNO3S

26
C10H10ClNO3S
O -0.870 1.448 -1.266
C 0.172 -0.672 -1.022
H 2.282 -3.329 -0.864
H 0.459 1.563 3.525
C 0.266 2.368 2.821
C -0.588 -2.459 -2.450
C 1.434 -2.725 -1.151
C 1.244 1.374 -0.198
H -1.719 0.013 0.774
S -1.166 1.964 1.878
C -0.064 0.698 -0.404
H 1.110 2.544 2.162
H -1.150 2.241 -0.781
H -0.168 -0.166 1.612
C -0.753 0.483 0.961
H -1.295 -2.860 -3.160
N 2.256 1.892 0.017
C -0.752 -1.180 -1.929
H 2.000 -1.051 0.049
H -1.588 -0.571 -2.237
C 0.502 -3.221 -2.054
H 0.000 3.278 3.355
O -2.213 1.612 2.786
C 1.264 -1.447 -0.638
O -1.376 3.017 0.914
Cl 0.711 -4.810 -2.700

Harmonic vibrations (cm^-1): 27, 44, 50, 101, 123, 141, 165, 189, 207, 233, 268, 288, 308, 333, 366, 370, 413, 423, 455, 470, 496, 531, 543, 593, 639, 641, 692, 714, 736, 760, 787, 842, 854, 880, 948, 970, 984, 987, 991, 1035, 1068, 1120, 1122, 1131, 1178, 1201, 1222, 1246, 1279, 1313, 1332, 1360, 1370, 1427, 1431, 1456, 1464, 1468, 1532, 1624, 1646, 2281, 3062, 3070, 3137, 3167, 3180, 3184, 3210, 3217, 3225, 3649
Zero-point energy: 496.3 kJ/mol
Entropy at 298.15 K (vibrations below 60 cm^-1 counted as 60): 521.2 J/(mol K)
Rotational constants (GHz): 1.060, 0.193, 0.187